## Reaction enthalpies from bond strengths (computed, isolated molecules, 298.15 K, bond dissociation enthalpies in kJ/mol, from a machine-learned potential, ±2 kJ/mol)

CC(=O)NC1CCC(C(N)=O)CC1 + methane, C → acetamide, CC(N)=O + acetamidocyclohexane, CC(=O)NC1CCCCC1; broken C-C in CC(=O)NC1CCC(C(N)=O)CC1 360.5, C-H in methane, C 438.0; formed C-C in acetamide, CC(N)=O 366.9, C-H in acetamidocyclohexane, CC(=O)NC1CCCCC1 415.0; ΔH 798.5 - 781.9 = 16.6 kJ/mol